Effects of one substituent (calculated, isolated molecules, 298.15 K, ±2 kJ/mol)

Bond dissociation enthalpy

| substituent | molecule | product | bond dissociation enthalpy (kJ/mol) |
| --- | --- | --- | --- |
| phenyl | Brc1ccc(-c2ccccc2)s1 | Brc1c[c]c(-c2ccccc2)s1 + [H] | 479 |
| 4-cyanophenyl | N#Cc1ccc(-c2ccc(Br)s2)cc1 | N#Cc1ccc(-c2[c]cc(Br)s2)cc1 + [H] | 480 |
| acetyl | CC(=O)c1ccc(Br)s1 | CC(=O)c1[c]cc(Br)s1 + [H] | 481 |
| isopropyl | CC(C)c1ccc(Br)s1 | CC(C)c1[c]cc(Br)s1 + [H] | 481 |
| methyl | Cc1ccc(Br)s1 | Cc1[c]cc(Br)s1 + [H] | 482 |
| H | Brc1cccs1 (2-bromothiophene) | Brc1c[c]cs1 + [H] | 483 |
| dimethylamino | CN(C)c1ccc(Br)s1 | CN(C)c1[c]cc(Br)s1 + [H] | 483 |
| acetamido | CC(=O)Nc1ccc(Br)s1 | CC(=O)Nc1[c]cc(Br)s1 + [H] | 485 |
| hydroxy | Oc1ccc(Br)s1 | Oc1[c]cc(Br)s1 + [H] | 486 |
| bromo | Brc1ccc(Br)s1 | Brc1[c]cc(Br)s1 + [H] | 488 |
| trifluoromethyl | FC(F)(F)c1ccc(Br)s1 | FC(F)(F)c1[c]cc(Br)s1 + [H] | 489 |
| nitro | O=[N+]([O-])c1ccc(Br)s1 | O=[N+]([O-])c1[c]cc(Br)s1 + [H] | 495 |

| substituent | molecule | product | bond dissociation enthalpy (kJ/mol) |
| --- | --- | --- | --- |
| carbamoyl | NC(=O)c1cccc(C(=O)O)c1 | NC(=O)c1[c]c(C(=O)O)ccc1 + [H] | 469 |
| tert-butyl | CC(C)(C)c1cccc(C(=O)O)c1 | CC(C)(C)c1[c]c(C(=O)O)ccc1 + [H] | 471 |
| dimethylamino | CN(C)c1cccc(C(=O)O)c1 | CN(C)c1[c]c(C(=O)O)ccc1 + [H] | 471 |
| acetyl | CC(=O)c1cccc(C(=O)O)c1 | CC(=O)c1[c]c(C(=O)O)ccc1 + [H] | 473 |
| isopropyl | CC(C)c1cccc(C(=O)O)c1 | CC(C)c1[c]c(C(=O)O)ccc1 + [H] | 473 |
| vinyl | C=Cc1cccc(C(=O)O)c1 | C=Cc1[c]c(C(=O)O)ccc1 + [H] | 474 |
| cyclopropyl | O=C(O)c1cccc(C2CC2)c1 | O=C(O)c1[c]c(C2CC2)ccc1 + [H] | 474 |
| methylthio | CSc1cccc(C(=O)O)c1 | CSc1[c]c(C(=O)O)ccc1 + [H] | 475 |
| phenyl | O=C(O)c1cccc(-c2ccccc2)c1 | O=C(O)c1[c]c(-c2ccccc2)ccc1 + [H] | 476 |
| ethyl | CCc1cccc(C(=O)O)c1 | CCc1[c]c(C(=O)O)ccc1 + [H] | 476 |
| methyl | Cc1cccc(C(=O)O)c1 | Cc1[c]c(C(=O)O)ccc1 + [H] | 476 |
| aminomethyl | NCc1cccc(C(=O)O)c1 | NCc1[c]c(C(=O)O)ccc1 + [H] | 476 |
| H | O=C(O)c1ccccc1 (benzoic acid) | O=C(O)c1[c]cccc1 + [H] | 476 |
| benzyl | O=C(O)c1cccc(Cc2ccccc2)c1 | O=C(O)c1[c]c(Cc2ccccc2)ccc1 + [H] | 476 |
| mercapto | O=C(O)c1cccc(S)c1 | O=C(O)c1[c]c(S)ccc1 + [H] | 477 |
| methoxy | COc1cccc(C(=O)O)c1 | COc1[c]c(C(=O)O)ccc1 + [H] | 477 |
| hydroxymethyl | O=C(O)c1cccc(CO)c1 | O=C(O)c1[c]c(CO)ccc1 + [H] | 478 |
| acetamido | CC(=O)Nc1cccc(C(=O)O)c1 | CC(=O)Nc1[c]c(C(=O)O)ccc1 + [H] | 479 |
| amino | Nc1cccc(C(=O)O)c1 | Nc1[c]c(C(=O)O)ccc1 + [H] | 479 |
| formyl | O=Cc1cccc(C(=O)O)c1 | O=Cc1[c]c(C(=O)O)ccc1 + [H] | 480 |
| hydroxy | O=C(O)c1cccc(O)c1 | O=C(O)c1[c]c(O)ccc1 + [H] | 480 |
| methoxycarbonyl | COC(=O)c1cccc(C(=O)O)c1 | COC(=O)c1[c]c(C(=O)O)ccc1 + [H] | 481 |
| acetoxy | CC(=O)Oc1cccc(C(=O)O)c1 | CC(=O)Oc1[c]c(C(=O)O)ccc1 + [H] | 481 |
| carboxy | O=C(O)c1cccc(C(=O)O)c1 | O=C(O)c1[c]c(C(=O)O)ccc1 + [H] | 481 |
| bromo | O=C(O)c1cccc(Br)c1 | O=C(O)c1[c]c(Br)ccc1 + [H] | 482 |
| ethynyl | C#Cc1cccc(C(=O)O)c1 | C#Cc1[c]c(C(=O)O)ccc1 + [H] | 482 |
| trifluoromethyl | O=C(O)c1cccc(C(F)(F)F)c1 | O=C(O)c1[c]c(C(F)(F)F)ccc1 + [H] | 483 |
| methylsulfonyl | CS(=O)(=O)c1cccc(C(=O)O)c1 | CS(=O)(=O)c1[c]c(C(=O)O)ccc1 + [H] | 483 |
| chloro | O=C(O)c1cccc(Cl)c1 | O=C(O)c1[c]c(Cl)ccc1 + [H] | 484 |
| cyano | N#Cc1cccc(C(=O)O)c1 | N#Cc1[c]c(C(=O)O)ccc1 + [H] | 484 |
| fluoro | O=C(O)c1cccc(F)c1 | O=C(O)c1[c]c(F)ccc1 + [H] | 487 |
| nitro | O=C(O)c1cccc([N+](=O)[O-])c1 | O=C(O)c1[c]c([N+](=O)[O-])ccc1 + [H] | 489 |

Proton affinity

| substituent | molecule | product | proton affinity (kJ/mol) |
| --- | --- | --- | --- |
| cyano | N#CCOC(=O)C(N)Br | N#CCOC(=O)C([NH3+])Br | 832 |
| nitro | NC(Br)C(=O)OC[N+](=O)[O-] | [NH3+]C(Br)C(=O)OC[N+](=O)[O-] | 833 |
| trifluoromethyl | NC(Br)C(=O)OCC(F)(F)F | [NH3+]C(Br)C(=O)OCC(F)(F)F | 838 |
| fluoro | NC(Br)C(=O)OCF | [NH3+]C(Br)C(=O)OCF | 841 |
| chloro | NC(Br)C(=O)OCCl | [NH3+]C(Br)C(=O)OCCl | 842 |
| bromo | NC(Br)C(=O)OCBr | [NH3+]C(Br)C(=O)OCBr | 843 |
| hydroxy | NC(Br)C(=O)OCO | [NH3+]C(Br)C(=O)OCO | 848 |
| mercapto | NC(Br)C(=O)OCS | [NH3+]C(Br)C(=O)OCS | 852 |
| ethynyl | C#CCOC(=O)C(N)Br | C#CCOC(=O)C([NH3+])Br | 856 |
| H | COC(=O)C(N)Br | COC(=O)C([NH3+])Br | 856 |
| methyl | CCOC(=O)C(N)Br | CCOC(=O)C([NH3+])Br | 862 |
| methoxy | COCOC(=O)C(N)Br | COCOC(=O)C([NH3+])Br | 862 |
| ethyl | CCCOC(=O)C(N)Br | CCCOC(=O)C([NH3+])Br | 862 |
| hydroxymethyl | NC(Br)C(=O)OCCO | [NH3+]C(Br)C(=O)OCCO | 863 |
| methylthio | CSCOC(=O)C(N)Br | CSCOC(=O)C([NH3+])Br | 863 |
| isopropyl | CC(C)COC(=O)C(N)Br | CC(C)COC(=O)C([NH3+])Br | 864 |
| vinyl | C=CCOC(=O)C(N)Br | C=CCOC(=O)C([NH3+])Br | 864 |
| formyl | NC(Br)C(=O)OCC=O | [NH3+]C(Br)C(=O)OCC=O | 866 |
| tert-butyl | CC(C)(C)COC(=O)C(N)Br | CC(C)(C)COC(=O)C([NH3+])Br | 866 |
| cyclopropyl | NC(Br)C(=O)OCC1CC1 | [NH3+]C(Br)C(=O)OCC1CC1 | 867 |
| amino | NCOC(=O)C(N)Br | NCOC(=O)C([NH3+])Br | 867 |
| methylsulfonyl | CS(=O)(=O)COC(=O)C(N)Br | CS(=O)(=O)COC(=O)C([NH3+])Br | 869 |
| carboxy | NC(Br)C(=O)OCC(=O)O | [NH3+]C(Br)C(=O)OCC(=O)O | 870 |
| phenyl | NC(Br)C(=O)OCc1ccccc1 | [NH3+]C(Br)C(=O)OCc1ccccc1 | 870 |
| acetoxy | CC(=O)OCOC(=O)C(N)Br | CC(=O)OCOC(=O)C([NH3+])Br | 879 |
| acetyl | CC(=O)COC(=O)C(N)Br | CC(=O)COC(=O)C([NH3+])Br | 882 |
| methoxycarbonyl | COC(=O)COC(=O)C(N)Br | COC(=O)COC(=O)C([NH3+])Br | 882 |
| benzyl | NC(Br)C(=O)OCCc1ccccc1 | [NH3+]C(Br)C(=O)OCCc1ccccc1 | 888 |
| carbamoyl | NC(=O)COC(=O)C(N)Br | NC(=O)COC(=O)C([NH3+])Br | 889 |
| aminomethyl | NCCOC(=O)C(N)Br | NCCOC(=O)C([NH3+])Br | 893 |
| acetamido | CC(=O)NCOC(=O)C(N)Br | CC(=O)NCOC(=O)C([NH3+])Br | 894 |